## Length of the C#C bond by substituent (computed, gas phase)

substituent	molecule	length of the C#C bond (Å)
phenoxy	C#CCCC#COc1ccccc1	1.203
H	C#CCCC#C	1.205
bromo	C#CCCC#CBr	1.206
allyl	C#CCCC#CCC=C	1.207
dimethylamino	C#CCCC#CN(C)C	1.209
acetyl	C#CCCC#CC(C)=O	1.209